Deprotonation enthalpy by substituent, computed (isolated molecules, 298.15 K, ±0.5 kcal/mol)

substituent	molecule	product	deprotonation enthalpy (kcal/mol)
carboxy	CN(C)CCCCC(=O)O	CN(C)CCC[CH-]C(=O)O	367.6
carbamoyl	CN(C)CCCCC(N)=O	CN(C)CCC[CH-]C(N)=O	375.2
methylsulfonyl	CN(C)CCCCS(C)(=O)=O	CN(C)CCC[CH-]S(C)(=O)=O	368.7
acetyl	CC(=O)CCCCN(C)C	CC(=O)[CH-]CCCN(C)C	364.6
azidocarbonyl	CN(C)CCCCC(=O)N=[N+]=[N-]	CN(C)CCC[CH-]C(=O)N=[N+]=[N-]	357.6
formyl	CN(C)CCCCC=O	CN(C)CCC[CH-]C=O	363.8
methoxycarbonyl	COC(=O)CCCCN(C)C	COC(=O)[CH-]CCCN(C)C	370.5
nitro	CN(C)CCCC[N+](=O)[O-]	CN(C)CCC[CH-][N+](=O)[O-]	354.8